Bond dissociation enthalpies, calculated (gas phase, 298.15 K, some bonds left out, machine-learned potential, ±0.02 eV)

c1csc(N2CC2)c1:

bond  radicals formed                         bond dissociation enthalpy (eV)
C-H   [c]1ccc(N2CC2)s1 + [H] (hydrogen atom)  5.090
C-H   [c]1ccsc1N1CC1 + [H] (hydrogen atom)    4.995
C-H   [c]1csc(N2CC2)c1 + [H] (hydrogen atom)  4.963
C-H   [CH]1CN1c1cccs1 + [H] (hydrogen atom)   4.460
C-N   [c]1cccs1 + C1C[N]1                     4.106

CCCC(=O)OC(C)C:

bond  radicals formed                             bond dissociation enthalpy (eV)
C-H   [CH2]C(C)OC(=O)CCC + [H] (hydrogen atom)    4.468
C-H   [CH2]CCC(=O)OC(C)C + [H] (hydrogen atom)    4.406
C-O   CCC[C]=O + CC(C)[O]                         4.396
C-H   CCCC(=O)O[C](C)C + [H] (hydrogen atom)      4.304
C-H   C[CH]CC(=O)OC(C)C + [H] (hydrogen atom)     4.296
C-H   CC[CH]C(=O)OC(C)C + [H] (hydrogen atom)     4.088
C-C   [CH2]CC + CC(C)O[C]=O                       4.035
C-O   CCCC([O])=O + C[CH]C (isopropyl radical)    3.930
C-C   [CH3] (methyl radical) + [CH2]CC(=O)OC(C)C  3.892
C-C   C[CH]OC(=O)CCC + [CH3] (methyl radical)     3.886
C-C   [CH2]C (ethyl radical) + [CH2]C(=O)OC(C)C   3.713

CCCOCC=O:

bond  radicals formed                       bond dissociation enthalpy (eV)
C-H   [CH2]CCOCC=O + [H] (hydrogen atom)    4.412
C-H   C[CH]COCC=O + [H] (hydrogen atom)     4.335
C-H   CC[CH]OCC=O + [H] (hydrogen atom)     4.159
C-C   [CH3] (methyl radical) + [CH2]COCC=O  3.929
C-H   CCCOC[C]=O + [H] (hydrogen atom)      3.851
C-C   [CH2]C (ethyl radical) + [CH2]OCC=O   3.765
C-O   [CH2]CC + [O]CC=O                     3.751
C-H   CCCO[CH]C=O + [H] (hydrogen atom)     3.583
C-C   [CH2]OCCC + [CH]=O (formyl radical)   3.398
C-O   CCC[O] + [CH2]C=O                     3.330

COc1ccc(N)[nH]1:

bond  radicals formed                            bond dissociation enthalpy (eV)
C-H   COc1[c]cc(N)[nH]1 + [H] (hydrogen atom)    5.191
C-H   COc1c[c]c(N)[nH]1 + [H] (hydrogen atom)    5.169
C-N   COc1cc[c][nH]1 + [NH2] (amino radical)     4.703
C-O   C[O] (methoxy radical) + Nc1cc[c][nH]1     4.613
C-H   [CH2]Oc1ccc(N)[nH]1 + [H] (hydrogen atom)  4.254
N-H   COc1ccc([NH])[nH]1 + [H] (hydrogen atom)   3.258
N-H   COC1=CC=C(N)[N]1 + [H] (hydrogen atom)     2.953
C-O   [CH3] (methyl radical) + Nc1ccc([O])[nH]1  1.773

CCc1c[nH]c(C)n1:

bond  radicals formed                              bond dissociation enthalpy (eV)
C-H   CCc1[c][nH]c(C)n1 + [H] (hydrogen atom)      5.204
C-C   CCc1c[nH][c]n1 + [CH3] (methyl radical)      4.746
C-C   [CH2]C (ethyl radical) + Cc1n[c]c[nH]1       4.702
C-H   [CH2]Cc1c[nH]c(C)n1 + [H] (hydrogen atom)    4.419
N-H   CCC1=C[N]C(C)=N1 + [H] (hydrogen atom)       3.947
C-H   [CH2]c1nc(CC)c[nH]1 + [H] (hydrogen atom)    3.879
C-H   C[CH]c1c[nH]c(C)n1 + [H] (hydrogen atom)     3.823
C-C   [CH3] (methyl radical) + [CH2]c1c[nH]c(C)n1  3.400

Nc1cocc1C(=O)O:

bond  radicals formed                          bond dissociation enthalpy (eV)
C-H   Nc1[c]occ1C(=O)O + [H] (hydrogen atom)   5.273
C-H   Nc1co[c]c1C(=O)O + [H] (hydrogen atom)   5.210
C-C   Nc1[c]coc1 + O=[C]O                      5.083
O-H   Nc1cocc1C([O])=O + [H] (hydrogen atom)   4.848
C-N   [NH2] (amino radical) + O=C(O)c1[c]coc1  4.834
C-O   Nc1cocc1[C]=O + [OH] (hydroxyl radical)  4.764
N-H   [NH]c1cocc1C(=O)O + [H] (hydrogen atom)  3.877

O=C(Br)CC1CO1:

bond  radicals formed                         bond dissociation enthalpy (eV)
C-H   O=C(Br)CC1[CH]O1 + [H] (hydrogen atom)  4.522
C-H   O=C(Br)C[C]1CO1 + [H] (hydrogen atom)   4.503
C-H   O=C(Br)[CH]C1CO1 + [H] (hydrogen atom)  3.978
C-C   [CH2]C(=O)Br + [CH]1CO1                 3.933
C-Br  O=[C]CC1CO1 + [Br] (bromine atom)       3.006

O=Cc1nccnn1:

bond  radicals formed                       bond dissociation enthalpy (eV)
C-H   O=Cc1nc[c]nn1 + [H] (hydrogen atom)   4.755
C-H   O=Cc1n[c]cnn1 + [H] (hydrogen atom)   4.586
C-H   O=[C]c1nccnn1 + [H] (hydrogen atom)   4.004
C-C   [CH]=O (formyl radical) + [c]1nccnn1  3.983